## Conformers, computed (gas phase, atoms numbered as in the SMILES, hydrogens last, ±0.4 kJ/mol)

### CC(=O)CCS(C)(=O)=O

conformer: shape | energy above the lowest (kJ/mol)
1: C1-C2-C4-C5 -156°; C2-C4-C5-S6 67°; C4-C5-S6-C7 -107° | 0.0
2: C1-C2-C4-C5 -180°; C2-C4-C5-S6 -180°; C4-C5-S6-C7 180° | 1.6
3: C1-C2-C4-C5 -142°; C2-C4-C5-S6 82°; C4-C5-S6-C7 -162° | 3.6

### CS(=O)(=O)CB(O)O

1: C1-S2-C5-B6 69°; S2-C5-B6-O7 30°; C5-B6-O7-H14 -1°; C5-B6-O8-H15 -177°; hydrogen bond O7-H···O4 1.92 Å | 0.0
2: C1-S2-C5-B6 168°; S2-C5-B6-O7 -33°; C5-B6-O7-H14 4°; C5-B6-O8-H15 178°; hydrogen bond O7-H···O4 1.96 Å | 0.8
3: C1-S2-C5-B6 -66°; S2-C5-B6-O7 -30°; C5-B6-O7-H14 0°; C5-B6-O8-H15 -1°; hydrogen bond O7-H···O3 1.94 Å | 13.5
4: C1-S2-C5-B6 77°; S2-C5-B6-O7 -67°; C5-B6-O7-H14 178°; C5-B6-O8-H15 -178° | 28.4